## Calculated conformers of CCO[C@]12C[C@H](Cl)CC[C@@H]1C[C@@H](C(=O)O)S2 (isolated molecules, atoms numbered as in the SMILES, hydrogens last, from a machine-learned potential, ±0.004 eV)

| conformer | shape | relative energy (eV) |
| --- | --- | --- |
| 1 | C1-C2-O3-C4 -175°; C2-O3-C4-C5 -63°; C11-C12-C13-O14 14°; C12-C13-O15-H33 -177°; O3 on C4 axial; S16 on C4 equatorial; Cl7 on C6 axial; C11 on C10 equatorial | 0.000 |
| 2 | C1-C2-O3-C4 -180°; C2-O3-C4-C5 -63°; C11-C12-C13-O14 -148°; C12-C13-O15-H33 177°; O3 on C4 axial; S16 on C4 equatorial; Cl7 on C6 axial; C11 on C10 equatorial | 0.063 |
| 3 | C1-C2-O3-C4 -178°; C2-O3-C4-C5 -63°; C11-C12-C13-O14 -65°; C12-C13-O15-H33 1°; O3 on C4 axial; S16 on C4 equatorial; Cl7 on C6 axial; C11 on C10 equatorial | 0.097 |